# Bond lengths and angles (calculated, gas phase, atoms numbered as in the SMILES, hydrogens last)

## C#Cc1c(/C=N/O)ncc2ncncc12

bond	length (Å)
C1#C2	1.207
C2-C3	1.427
C3:C4	1.388
C4-C5	1.463
C5=N6	1.279
N6-O7	1.392
C4:N8	1.365
N8:C9	1.305
C9:C10	1.423
C10:N11	1.357
N11:C12	1.311
C12:N13	1.360
N13:C14	1.312
C14:C15	1.415
C15:C3	1.423
C15:C10	1.399

angle	value (degrees)
C1-C2-C3	178.6
C2-C3-C4	122.2
C2-C3-C15	119.7
C4-C3-C15	118.1
C3-C4-C5	119.8
C3-C4-N8	122.8
C5-C4-N8	117.4
C4-C5-N6	120.4
C5-N6-O7	109.8
C4-N8-C9	119.1
N8-C9-C10	123.3
C9-C10-N11	119.8
C9-C10-C15	118.0
N11-C10-C15	122.2

## O=C(c1cccc2ncncc12)[C@@H](CC1CCC1)Oc1nnn[nH]1

bond	length (Å)
O1=C2	1.210
C2-C3	1.490
C3:C4	1.377
C4:C5	1.413
C5:C6	1.369
C6:C7	1.416
C7:N8	1.362
N8:C9	1.309
C9:N10	1.359
N10:C11	1.313
C11:C12	1.419
C2-C13	1.528
C13-C14	1.523
C14-C15	1.515
C15-C16	1.544
C16-C17	1.545
C17-C18	1.544
C13-O19	1.433
O19-C20	1.324
C20:N21	1.309
N21:N22	1.368
N22:N23	1.282
N23:N24	1.355
C12:C3	1.426
C18-C15	1.546
N24:C20	1.337
C12:C7	1.411

angle	value (degrees)
O1-C2-C3	122.8
O1-C2-C13	120.7
C3-C2-C13	116.3
C2-C3-C4	119.7
C2-C3-C12	120.9
C4-C3-C12	119.4
C3-C4-C5	120.9
C4-C5-C6	120.6
C5-C6-C7	119.9
C6-C7-N8	118.5
C6-C7-C12	120.0
N8-C7-C12	121.5
C7-N8-C9	116.3
N8-C9-N10	127.5

## CC(C)c1ccnn1[P@@](C)CCCO

bond	length (Å)
C1-C2	1.530
C2-C3	1.524
C2-C4	1.499
C4:C5	1.378
C5:C6	1.406
C6:N7	1.325
N7:N8	1.365
N8-P9	1.748
P9-C10	1.829
P9-C11	1.832
C11-C12	1.533
C12-C13	1.520
C13-O14	1.417
N8:C4	1.368

angle	value (degrees)
C1-C2-C3	110.4
C1-C2-C4	110.9
C3-C2-C4	110.7
C2-C4-C5	130.4
C2-C4-N8	123.0
C5-C4-N8	106.6
C4-C5-C6	105.0
C5-C6-N7	111.8
C6-N7-N8	105.0
N7-N8-P9	121.6
N7-N8-C4	111.5
P9-N8-C4	126.9
N8-P9-C10	99.6
N8-P9-C11	98.2

## C/C(=C/C(C)C)C(C)C

bond	length (Å)
C1-C2	1.505
C2=C3	1.339
C3-C4	1.502
C4-C5	1.527
C4-C6	1.528
C2-C7	1.513
C7-C8	1.530
C7-C9	1.528

angle	value (degrees)
C1-C2-C3	120.0
C1-C2-C7	116.7
C3-C2-C7	123.4
C2-C3-C4	128.4
C3-C4-C5	110.1
C3-C4-C6	110.3
C5-C4-C6	110.3
C2-C7-C8	110.8
C2-C7-C9	112.2
C8-C7-C9	110.3

## C/C(=C\C(C)C)C(C)C

bond	length (Å)
C1-C2	1.504
C2=C3	1.339
C3-C4	1.501
C4-C5	1.527
C4-C6	1.528
C2-C7	1.514
C7-C8	1.528
C7-C9	1.529

angle	value (degrees)
C1-C2-C3	123.8
C1-C2-C7	116.5
C3-C2-C7	119.7
C2-C3-C4	128.6
C3-C4-C5	110.0
C3-C4-C6	110.3
C5-C4-C6	110.3
C2-C7-C8	111.9
C2-C7-C9	111.9
C8-C7-C9	110.3